Enthalpies of isomers of C16H23N3O3S, computed (gas phase, 298.15 K, from a machine-learned potential, ±0.014 eV)

{"isomer": "Cc1ccccc1N(CN(C)C)[C@@H]1SC[C@H](C(=O)O)[C@H]1C(N)=O", "delta_h_relative_to_the_lowest_isomer_listed_ev": 0.000}
{"isomer": "Cc1ccccc1N(CN(C)C)[C@@H]1SC[C@@H](C(=O)O)[C@H]1C(N)=O", "delta_h_relative_to_the_lowest_isomer_listed_ev": 0.051}
{"isomer": "Cc1ccccc1N(CN(C)C)[C@@H]1SC[C@@H](C(=O)O)[C@@H]1C(N)=O", "delta_h_relative_to_the_lowest_isomer_listed_ev": 0.077}
{"isomer": "Cc1ccccc1N(CN(C)C)[C@@H]1SC[C@H](C(=O)O)[C@@H]1C(N)=O", "delta_h_relative_to_the_lowest_isomer_listed_ev": 0.211}